Enthalpies of isomers (calculated, isolated molecules, 298.15 K):

**C8H7N3O2S2 (±0.03 eV)**

| isomer | ΔH relative to the lowest isomer listed (eV) |
| --- | --- |
| O=S(=O)(Nc1ccccn1)c1cncs1 | 0.000 |
| O=S(=O)(Nc1ccccc1)c1csnn1 | 0.825 |
| O=S(=O)(Nc1ccccc1)c1cnsn1 | 0.127 |
| CC(=O)c1cscc1[C@H](O)c1nnsn1 | 0.427 |

**C4H8FNO (±0.007 eV)**

| isomer | ΔH relative to the lowest isomer listed (eV) |
| --- | --- |
| NCO/C=C\CF | 0.058 |
| NCO/C=C/CF | 0.000 |

**C17H34OSi (±0.04 eV)**

| isomer | ΔH relative to the lowest isomer listed (eV) |
| --- | --- |
| CO[C@H]1CC[C@@H]([Si](C)(C)C)[C@@H]1CCC1CCCCC1 | 0.000 |
| C[Si](C)(C)[C@H]1CCCCC[C@@H]1OCC1CCCCC1 | 0.108 |

**C4H5FO2S (±0.016 eV)**

| isomer | ΔH relative to the lowest isomer listed (eV) |
| --- | --- |
| O=S1(=O)CCC=C1F | 0.000 |
| CS(=O)(=O)[C@H]1C=C1F | 1.912 |
| CS(=O)(=O)C#CCF | 1.413 |
| CS(=O)(=O)CC#CF | 1.645 |
| CS(=O)(=O)C1=C[C@H]1F | 1.701 |